## Computed conformers (gas phase, atoms numbered as in the SMILES, hydrogens last, machine-learned potential, ±0.1 kcal/mol)

### CC[C@]1(C)C[C@@H]2NCC[C@@H]2CN1C

conformer	shape	relative energy (kcal/mol)
1	C1-C2-C3-C4 -66°; C2 on C3 axial; C4 on C3 equatorial; N7 on C6 axial; C9 on C10 equatorial; C13 on N12 axial	0.00
2	C1-C2-C3-C4 68°	0.98
3	C1-C2-C3-C4 62°; C2 on C3 axial; C4 on C3 equatorial; N7 on C6 axial; C9 on C10 equatorial; C13 on N12 axial	1.08
4	C1-C2-C3-C4 175°	1.16
5	C1-C2-C3-C4 74°; C2 on C3 axial; C4 on C3 equatorial; N7 on C6 axial; C9 on C10 equatorial; C13 on N12 axial	1.84

### O=C(Cc1ccncc1)OCB(O)O

conformer	shape	relative energy (kcal/mol)
1	O1-C2-C3-C4 -95°; C2-C3-C4-C5 -90°; O1-C2-O10-C11 5°; C2-O10-C11-B12 78°; O10-C11-B12-O13 -173°	0.00
2	O1-C2-C3-C4 -97°; C2-C3-C4-C5 87°; O1-C2-O10-C11 6°; C2-O10-C11-B12 76°; O10-C11-B12-O13 -167°	2.66
3	O1-C2-C3-C4 88°; C2-C3-C4-C5 -74°; O1-C2-O10-C11 -1°; C2-O10-C11-B12 56°; O10-C11-B12-O13 -153°	3.78
4	O1-C2-C3-C4 -93°; C2-C3-C4-C5 78°; O1-C2-O10-C11 3°; C2-O10-C11-B12 -73°; O10-C11-B12-O13 -25°	3.84
5	O1-C2-C3-C4 -96°; C2-C3-C4-C5 83°; O1-C2-O10-C11 3°; C2-O10-C11-B12 -75°; O10-C11-B12-O13 161°	3.87

### C[C@H]1CCC[C@@H]1NC(=O)n1cncn1

conformer	shape	relative energy (kcal/mol)
1	C5-C6-N7-C8 141°; C6-N7-C8-O9 -2°; N7-C8-N10-C11 -180°	0.00
2	C5-C6-N7-C8 132°; C6-N7-C8-O9 -3°; N7-C8-N10-C11 178°	0.05
3	C5-C6-N7-C8 -56°; C6-N7-C8-O9 1°; N7-C8-N10-C11 179°	0.89
4	C5-C6-N7-C8 168°; C6-N7-C8-O9 -1°; N7-C8-N10-C11 -180°	0.99
5	C5-C6-N7-C8 -62°; C6-N7-C8-O9 1°; N7-C8-N10-C11 -180°	1.13

### CSCC(=O)[C@H](O)C#N

conformer	shape	relative energy (kcal/mol)
1	C1-S2-C3-C4 69°; S2-C3-C4-O5 -96°; C3-C4-C6-O7 -172°; C4-C6-O7-H16 -9°; hydrogen bond O7-H···O5 2.00 Å	0.00
2	C1-S2-C3-C4 60°; S2-C3-C4-O5 -115°; C3-C4-C6-O7 14°; C4-C6-O7-H16 -68°	1.34
3	C1-S2-C3-C4 -71°; S2-C3-C4-O5 137°; C3-C4-C6-O7 -149°; C4-C6-O7-H16 -31°; hydrogen bond O7-H···O5 2.11 Å	1.73
4	C1-S2-C3-C4 -124°; S2-C3-C4-O5 -139°; C3-C4-C6-O7 171°; C4-C6-O7-H16 3°; hydrogen bond O7-H···O5 1.98 Å	1.76
5	C1-S2-C3-C4 -67°; S2-C3-C4-O5 4°; C3-C4-C6-O7 -177°; C4-C6-O7-H16 -7°; hydrogen bond O7-H···O5 1.99 Å	2.95

### N#CCC(=O)/C=C/CCl

conformer	shape	relative energy (kcal/mol)
1	C2-C3-C4-O5 -120°; C3-C4-C6-C7 3°; C6-C7-C8-Cl9 -119°	0.00
2	C2-C3-C4-O5 -138°; C3-C4-C6-C7 179°; C6-C7-C8-Cl9 2°	0.04
3	C2-C3-C4-O5 -141°; C3-C4-C6-C7 177°; C6-C7-C8-Cl9 121°	0.19
4	C2-C3-C4-O5 -120°; C3-C4-C6-C7 4°; C6-C7-C8-Cl9 122°	0.78
5	C2-C3-C4-O5 1°; C3-C4-C6-C7 -3°; C6-C7-C8-Cl9 -120°	1.12

### N#CCC(=O)/C=C\CCl

conformer	shape	relative energy (kcal/mol)
1	C2-C3-C4-O5 -138°; C3-C4-C6-C7 163°; C6-C7-C8-Cl9 -150°	0.00
2	C2-C3-C4-O5 -140°; C3-C4-C6-C7 160°; C6-C7-C8-Cl9 -142°	0.03
3	C2-C3-C4-O5 -147°; C3-C4-C6-C7 -171°; C6-C7-C8-Cl9 160°	0.06
4	C2-C3-C4-O5 -149°; C3-C4-C6-C7 -169°; C6-C7-C8-Cl9 154°	0.10
5	C2-C3-C4-O5 0°; C3-C4-C6-C7 -162°; C6-C7-C8-Cl9 141°	0.86